**Calculated reaction enthalpies from bond strengths (isolated molecules, 298.15 K, bond dissociation enthalpies in kJ/mol, ±2 kJ/mol)**

CCC1(C)OCCO1 + BrBr → CC1(Br)OCCO1 + CCBr; broken C-C in CCC1(C)OCCO1 359, Br-Br in BrBr 192; formed C-Br in CC1(Br)OCCO1 297, C-Br in CCBr 296; ΔH 551 - 593 = -42 kJ/mol